**Bond lengths and angles, computed (gas phase, atoms numbered as in the SMILES, hydrogens last)**

COc1ccc(/C(C)=C/C(N)=O)cc1:

| bond | length (Å) |
| --- | --- |
| C1-O2 | 1.415 |
| O2-C3 | 1.358 |
| C3:C4 | 1.391 |
| C4:C5 | 1.394 |
| C5:C6 | 1.393 |
| C6-C7 | 1.480 |
| C7-C8 | 1.502 |
| C7=C9 | 1.347 |
| C9-C10 | 1.482 |
| C10-N11 | 1.367 |
| C10=O12 | 1.220 |
| C6:C13 | 1.403 |
| C13:C14 | 1.381 |
| C14:C3 | 1.397 |
| C1-H15 | 1.091 |
| C1-H16 | 1.091 |
| C1-H17 | 1.084 |
| C4-H18 | 1.079 |
| C5-H19 | 1.081 |
| C8-H20 | 1.083 |
| C8-H21 | 1.089 |
| C8-H22 | 1.092 |
| C9-H23 | 1.083 |
| N11-H24 | 1.001 |
| N11-H25 | 1.003 |
| C13-H26 | 1.081 |
| C14-H27 | 1.080 |

| angle | value (degrees) |
| --- | --- |
| C1-O2-C3 | 116.9 |
| O2-C3-C4 | 124.6 |
| O2-C3-C14 | 115.8 |
| C4-C3-C14 | 119.6 |
| C3-C4-C5 | 119.5 |
| C4-C5-C6 | 121.9 |
| C5-C6-C7 | 120.6 |
| C5-C6-C13 | 117.5 |
| C7-C6-C13 | 121.9 |
| C6-C7-C8 | 116.7 |
| C6-C7-C9 | 119.3 |
| C8-C7-C9 | 124.0 |
| C7-C9-C10 | 126.6 |
| C9-C10-N11 | 113.2 |

COc1ccc(/C(C)=C\C(N)=O)cc1:

| bond | length (Å) |
| --- | --- |
| C1-O2 | 1.415 |
| O2-C3 | 1.357 |
| C3:C4 | 1.397 |
| C4:C5 | 1.383 |
| C5:C6 | 1.401 |
| C6-C7 | 1.483 |
| C7-C8 | 1.502 |
| C7=C9 | 1.342 |
| C9-C10 | 1.490 |
| C10-N11 | 1.362 |
| C10=O12 | 1.219 |
| C6:C13 | 1.392 |
| C13:C14 | 1.393 |
| C14:C3 | 1.392 |
| C1-H15 | 1.084 |
| C1-H16 | 1.091 |
| C1-H17 | 1.091 |
| C4-H18 | 1.080 |
| C5-H19 | 1.082 |
| C8-H20 | 1.091 |
| C8-H21 | 1.087 |
| C8-H22 | 1.090 |
| C9-H23 | 1.083 |
| N11-H24 | 1.003 |
| N11-H25 | 1.004 |
| C13-H26 | 1.082 |
| C14-H27 | 1.079 |

| angle | value (degrees) |
| --- | --- |
| C1-O2-C3 | 117.0 |
| O2-C3-C4 | 115.8 |
| O2-C3-C14 | 124.5 |
| C4-C3-C14 | 119.7 |
| C3-C4-C5 | 120.1 |
| C4-C5-C6 | 121.1 |
| C5-C6-C7 | 121.1 |
| C5-C6-C13 | 118.1 |
| C7-C6-C13 | 120.8 |
| C6-C7-C8 | 115.8 |
| C6-C7-C9 | 123.7 |
| C8-C7-C9 | 120.5 |
| C7-C9-C10 | 128.5 |
| C9-C10-N11 | 117.5 |

CC[C@@](C)(C[Si](C)(C)C)c1ccc(P(C)C)c2cccnc12:

| bond | length (Å) |
| --- | --- |
| C1-C2 | 1.523 |
| C2-C3 | 1.547 |
| C3-C4 | 1.532 |
| C3-C5 | 1.548 |
| C5-Si6 | 1.885 |
| Si6-C7 | 1.872 |
| Si6-C8 | 1.875 |
| Si6-C9 | 1.873 |
| C3-C10 | 1.528 |
| C10:C11 | 1.375 |
| C11:C12 | 1.412 |
| C12:C13 | 1.373 |
| C13-P14 | 1.832 |
| P14-C15 | 1.843 |
| P14-C16 | 1.832 |
| C13:C17 | 1.431 |
| C17:C18 | 1.415 |
| C18:C19 | 1.368 |
| C19:C20 | 1.407 |
| C20:N21 | 1.313 |
| N21:C22 | 1.363 |
| C22:C10 | 1.436 |
| C22:C17 | 1.424 |
| C1-H23 | 1.090 |
| C1-H24 | 1.090 |
| C1-H25 | 1.090 |
| C2-H26 | 1.094 |
| C2-H27 | 1.087 |
| C4-H28 | 1.090 |
| C4-H29 | 1.090 |
| C4-H30 | 1.088 |
| C5-H31 | 1.093 |
| C5-H32 | 1.097 |
| C7-H33 | 1.091 |
| C7-H34 | 1.092 |
| C7-H35 | 1.091 |
| C8-H36 | 1.091 |
| C8-H37 | 1.092 |
| C8-H38 | 1.091 |
| C9-H39 | 1.091 |
| C9-H40 | 1.091 |
| C9-H41 | 1.091 |
| C11-H42 | 1.079 |
| C12-H43 | 1.081 |
| C15-H44 | 1.090 |
| C15-H45 | 1.090 |
| C15-H46 | 1.089 |
| C16-H47 | 1.090 |
| C16-H48 | 1.089 |
| C16-H49 | 1.090 |
| C18-H50 | 1.082 |
| C19-H51 | 1.080 |
| C20-H52 | 1.084 |

| angle | value (degrees) |
| --- | --- |
| C1-C2-C3 | 115.1 |
| C2-C3-C4 | 107.5 |
| C2-C3-C5 | 108.6 |
| C2-C3-C10 | 111.0 |
| C4-C3-C5 | 107.9 |
| C4-C3-C10 | 111.3 |
| C5-C3-C10 | 110.4 |
| C3-C5-Si6 | 122.0 |
| C5-Si6-C7 | 113.2 |
| C5-Si6-C8 | 113.7 |
| C5-Si6-C9 | 105.2 |
| C7-Si6-C8 | 108.0 |
| C7-Si6-C9 | 108.2 |
| C8-Si6-C9 | 108.4 |

C=C(C)[C@@H](CS)N=O:

| bond | length (Å) |
| --- | --- |
| C1=C2 | 1.334 |
| C2-C3 | 1.500 |
| C2-C4 | 1.504 |
| C4-C5 | 1.528 |
| C5-S6 | 1.808 |
| C4-N7 | 1.503 |
| N7=O8 | 1.205 |
| C1-H9 | 1.081 |
| C1-H10 | 1.081 |
| C3-H11 | 1.092 |
| C3-H12 | 1.090 |
| C3-H13 | 1.087 |
| C4-H14 | 1.090 |
| C5-H15 | 1.090 |
| C5-H16 | 1.088 |
| S6-H17 | 1.339 |

| angle | value (degrees) |
| --- | --- |
| C1-C2-C3 | 122.7 |
| C1-C2-C4 | 119.6 |
| C3-C2-C4 | 117.7 |
| C2-C4-C5 | 113.7 |
| C2-C4-N7 | 107.8 |
| C5-C4-N7 | 105.4 |
| C4-C5-S6 | 112.7 |
| C4-N7-O8 | 112.9 |

OCC/C(O)=C\c1ccco1:

| bond | length (Å) |
| --- | --- |
| O1-C2 | 1.433 |
| C2-C3 | 1.518 |
| C3-C4 | 1.499 |
| C4-O5 | 1.364 |
| C4=C6 | 1.344 |
| C6-C7 | 1.442 |
| C7:C8 | 1.365 |
| C8:C9 | 1.429 |
| C9:C10 | 1.353 |
| C10:O11 | 1.364 |
| O11:C7 | 1.367 |
| O1-H12 | 0.958 |
| C2-H13 | 1.092 |
| C2-H14 | 1.091 |
| C3-H15 | 1.094 |
| C3-H16 | 1.084 |
| O5-H17 | 0.967 |
| C6-H18 | 1.082 |
| C8-H19 | 1.075 |
| C9-H20 | 1.075 |
| C10-H21 | 1.074 |

| angle | value (degrees) |
| --- | --- |
| O1-C2-C3 | 107.8 |
| C2-C3-C4 | 113.1 |
| C3-C4-O5 | 115.4 |
| C3-C4-C6 | 127.4 |
| O5-C4-C6 | 117.2 |
| C4-C6-C7 | 129.9 |
| C6-C7-C8 | 129.5 |
| C6-C7-O11 | 121.2 |
| C8-C7-O11 | 109.4 |
| C7-C8-C9 | 106.8 |
| C8-C9-C10 | 106.1 |
| C9-C10-O11 | 110.6 |
| C10-O11-C7 | 107.2 |

C[S@@](=O)CSSCc1cccs1:

| bond | length (Å) |
| --- | --- |
| C1-S2 | 1.792 |
| S2=O3 | 1.484 |
| S2-C4 | 1.818 |
| C4-S5 | 1.808 |
| S5-S6 | 2.022 |
| S6-C7 | 1.829 |
| C7-C8 | 1.485 |
| C8:C9 | 1.368 |
| C9:C10 | 1.423 |
| C10:C11 | 1.365 |
| C11:S12 | 1.713 |
| S12:C8 | 1.722 |
| C1-H13 | 1.089 |
| C1-H14 | 1.087 |
| C1-H15 | 1.089 |
| C4-H16 | 1.088 |
| C4-H17 | 1.092 |
| C7-H18 | 1.092 |
| C7-H19 | 1.087 |
| C9-H20 | 1.080 |
| C10-H21 | 1.079 |
| C11-H22 | 1.077 |

| angle | value (degrees) |
| --- | --- |
| C1-S2-O3 | 106.3 |
| C1-S2-C4 | 97.4 |
| O3-S2-C4 | 108.3 |
| S2-C4-S5 | 117.3 |
| C4-S5-S6 | 104.4 |
| S5-S6-C7 | 104.3 |
| S6-C7-C8 | 114.2 |
| C7-C8-C9 | 126.4 |
| C7-C8-S12 | 122.5 |
| C9-C8-S12 | 111.0 |
| C8-C9-C10 | 112.8 |
| C9-C10-C11 | 112.3 |
| C10-C11-S12 | 111.7 |
| C11-S12-C8 | 92.1 |